Calculated heats of reaction (isolated molecules, 298.15 K, from a machine-learned potential, ±2 kJ/mol)

reaction: type; reaction enthalpy (kJ/mol); Gibbs energy of reaction (kJ/mol); log10 K
O=C(O)CB[SiH3] + CN (methylamine) = CNC(=O)CB[SiH3] + O (water): condensation of the acid with methylamine; -29; -25; 4.3
O=C(O)CB[SiH3] + C (methane) = CB[SiH3] + CC(=O)O (acetic acid): exchange of groups with methane; 9; -3; 0.5